Conformers, computed (isolated molecules, atoms numbered as in the SMILES, hydrogens last, ±0.004 eV)

CC(C)(C)CC(C)(C)c1nnnn1CO

| conformer | shape | energy above the lowest (eV) |
| --- | --- | --- |
| 1 | C1-C2-C5-C6 79°; C2-C5-C6-C7 -54°; C5-C6-C9-N10 -127°; N12-N13-C14-O15 85°; N13-C14-O15-H35 -69° | 0.000 |
| 2 | C1-C2-C5-C6 -78°; C2-C5-C6-C7 174°; C5-C6-C9-N10 120°; N12-N13-C14-O15 85°; N13-C14-O15-H35 -68° | 0.026 |
| 3 | C1-C2-C5-C6 -164°; C2-C5-C6-C7 -54°; C5-C6-C9-N10 38°; N12-N13-C14-O15 103°; N13-C14-O15-H35 -70° | 0.041 |
| 4 | C1-C2-C5-C6 -174°; C2-C5-C6-C7 -175°; C5-C6-C9-N10 116°; N12-N13-C14-O15 -63°; N13-C14-O15-H35 61° | 0.058 |
| 5 | C1-C2-C5-C6 169°; C2-C5-C6-C7 46°; C5-C6-C9-N10 109°; N12-N13-C14-O15 86°; N13-C14-O15-H35 -68° | 0.117 |

CC(C)(C)CC(C)(C)c1nnns1

| conformer | shape | energy above the lowest (eV) |
| --- | --- | --- |
| 1 | C1-C2-C5-C6 78°; C2-C5-C6-C7 -53°; C5-C6-C9-N10 46° | 0.000 |
| 2 | C1-C2-C5-C6 -45°; C2-C5-C6-C7 -52°; C5-C6-C9-N10 -130° | 0.014 |
| 3 | C1-C2-C5-C6 -77°; C2-C5-C6-C7 -76°; C5-C6-C9-N10 65° | 0.105 |
| 4 | C1-C2-C5-C6 77°; C2-C5-C6-C7 76°; C5-C6-C9-N10 107° | 0.111 |